Reaction enthalpies from bond strengths, computed (gas phase, 298.15 K, bond dissociation enthalpies in kJ/mol, from a machine-learned potential, ±2 kJ/mol)

CSC1CNCOC1 + chloromethane (CCl) → methane (C) + CSC1COCNC1Cl
Broken: H-C in CSC1CNCOC1 394, C-Cl in chloromethane (CCl) 350
Formed: H-C in methane (C) 438, C-Cl in CSC1COCNC1Cl 338
ΔH = 744 - 776 = -32 kJ/mol

CSC1NCCC1Cl + chlorine (ClCl) → hydrogen chloride (Cl) + CSC1NCCC1(Cl)Cl
Broken: H-C in CSC1NCCC1Cl 403, Cl-Cl in chlorine (ClCl) 242
Formed: H-Cl in hydrogen chloride (Cl) 431, C-Cl in CSC1NCCC1(Cl)Cl 323
ΔH = 645 - 754 = -109 kJ/mol